# Reaction energies (computed, isolated molecules, 298.15 K, ±0.03 eV)

{"reaction": "COC1CC(CN)CO1 + ClCl = COC1CC(Cl)(CN)CO1 + Cl", "heat_of_reaction_ev": -1.370, "gibbs_energy_of_reaction_ev": -1.342}
{"reaction": "C#CC1CCCCC1N + ClCl = C#CC1CCCCC1(N)Cl + Cl", "heat_of_reaction_ev": -1.564, "gibbs_energy_of_reaction_ev": -1.518}
{"reaction": "ON=CC1CCNC1 + ClCl = ON=CC1(Cl)CCNC1 + Cl", "heat_of_reaction_ev": -1.341, "gibbs_energy_of_reaction_ev": -1.318}